## Computed proton affinities of CC(=O)CCCN=O (isolated molecules, 298.15 K, ±0.5 kcal/mol)

ion formed: atom, proton affinity (kcal/mol)
CC(=[OH+])CCCN=O: O, 201.8